Conformers (computed, isolated molecules, atoms numbered as in the SMILES, hydrogens last, machine-learned potential, ±0.1 kcal/mol)

COC(=O)O/N=C/c1nnno1:

{"conformer": "1", "shape": "C1-O2-C3-O4 0°; O2-C3-O5-N6 180°; C3-O5-N6-C7 -180°; N6-C7-C8-N9 179°", "energy_above_the_lowest_kcal_per_mol": 0.00}
{"conformer": "2", "shape": "C1-O2-C3-O4 0°; O2-C3-O5-N6 1°; C3-O5-N6-C7 -179°; N6-C7-C8-N9 -180°", "energy_above_the_lowest_kcal_per_mol": 1.26}
{"conformer": "3", "shape": "C1-O2-C3-O4 0°; O2-C3-O5-N6 180°; C3-O5-N6-C7 -180°; N6-C7-C8-N9 0°", "energy_above_the_lowest_kcal_per_mol": 2.16}
{"conformer": "4", "shape": "C1-O2-C3-O4 0°; O2-C3-O5-N6 -1°; C3-O5-N6-C7 179°; N6-C7-C8-N9 2°", "energy_above_the_lowest_kcal_per_mol": 3.15}
{"conformer": "5", "shape": "C1-O2-C3-O4 180°; O2-C3-O5-N6 180°; C3-O5-N6-C7 180°; N6-C7-C8-N9 -179°", "energy_above_the_lowest_kcal_per_mol": 4.91}

CC(=O)CCc1cccc(N(C)C)c1:

{"conformer": "1", "shape": "C1-C2-C4-C5 -109°; C2-C4-C5-C6 60°; C4-C5-C6-C7 79°; C9-C10-N11-C12 -163°", "energy_above_the_lowest_kcal_per_mol": 0.00}
{"conformer": "2", "shape": "C1-C2-C4-C5 113°; C2-C4-C5-C6 -62°; C4-C5-C6-C7 -86°; C9-C10-N11-C12 -166°", "energy_above_the_lowest_kcal_per_mol": 0.03}
{"conformer": "3", "shape": "C1-C2-C4-C5 -118°; C2-C4-C5-C6 64°; C4-C5-C6-C7 86°; C9-C10-N11-C12 -161°", "energy_above_the_lowest_kcal_per_mol": 0.08}
{"conformer": "4", "shape": "C1-C2-C4-C5 109°; C2-C4-C5-C6 -61°; C4-C5-C6-C7 95°; C9-C10-N11-C12 -18°", "energy_above_the_lowest_kcal_per_mol": 0.58}
{"conformer": "5", "shape": "C1-C2-C4-C5 180°; C2-C4-C5-C6 180°; C4-C5-C6-C7 88°; C9-C10-N11-C12 161°", "energy_above_the_lowest_kcal_per_mol": 0.78}

CCO[C@@H]1OCCC[C@@H]1SCc1nsnc1C#N:

{"conformer": "1", "shape": "C1-C2-O3-C4 179°; C2-O3-C4-O5 -69°; C8-C9-S10-C11 100°; C9-S10-C11-C12 -60°; S10-C11-C12-N13 102°; O3 on C4 axial; S10 on C9 equatorial", "energy_above_the_lowest_kcal_per_mol": 0.00}
{"conformer": "2", "shape": "C1-C2-O3-C4 -81°; C2-O3-C4-O5 -72°; C8-C9-S10-C11 136°; C9-S10-C11-C12 61°; S10-C11-C12-N13 -104°; O3 on C4 axial; S10 on C9 equatorial", "energy_above_the_lowest_kcal_per_mol": 0.80}
{"conformer": "3", "shape": "C1-C2-O3-C4 -85°; C2-O3-C4-O5 -71°; C8-C9-S10-C11 84°; C9-S10-C11-C12 69°; S10-C11-C12-N13 -101°; O3 on C4 axial; S10 on C9 equatorial", "energy_above_the_lowest_kcal_per_mol": 0.87}
{"conformer": "4", "shape": "C1-C2-O3-C4 -176°; C2-O3-C4-O5 -64°; C8-C9-S10-C11 -178°; C9-S10-C11-C12 -61°; S10-C11-C12-N13 99°; O3 on C4 axial; S10 on C9 equatorial", "energy_above_the_lowest_kcal_per_mol": 1.10}
{"conformer": "5", "shape": "C1-C2-O3-C4 91°; C2-O3-C4-O5 -74°; C8-C9-S10-C11 85°; C9-S10-C11-C12 70°; S10-C11-C12-N13 -101°; O3 on C4 axial; S10 on C9 equatorial", "energy_above_the_lowest_kcal_per_mol": 1.29}

CCO[C@@H]1OCCC[C@H]1SCc1nsnc1C#N:

{"conformer": "1", "shape": "C1-C2-O3-C4 -176°; C2-O3-C4-O5 -68°; C8-C9-S10-C11 -154°; C9-S10-C11-C12 73°; S10-C11-C12-N13 -96°; O3 on C4 equatorial; S10 on C9 equatorial", "energy_above_the_lowest_kcal_per_mol": 0.00}
{"conformer": "2", "shape": "C1-C2-O3-C4 68°; C2-O3-C4-O5 -92°; C8-C9-S10-C11 -129°; C9-S10-C11-C12 -59°; S10-C11-C12-N13 104°; O3 on C4 equatorial; S10 on C9 equatorial", "energy_above_the_lowest_kcal_per_mol": 0.97}
{"conformer": "3", "shape": "C1-C2-O3-C4 -178°; C2-O3-C4-O5 -65°; C8-C9-S10-C11 -95°; C9-S10-C11-C12 70°; S10-C11-C12-N13 77°; O3 on C4 axial; S10 on C9 axial", "energy_above_the_lowest_kcal_per_mol": 1.87}
{"conformer": "4", "shape": "C1-C2-O3-C4 -85°; C2-O3-C4-O5 -68°; C8-C9-S10-C11 -83°; C9-S10-C11-C12 -70°; S10-C11-C12-N13 100°; O3 on C4 axial; S10 on C9 axial", "energy_above_the_lowest_kcal_per_mol": 1.87}
{"conformer": "5", "shape": "C1-C2-O3-C4 -174°; C2-O3-C4-O5 -63°; C8-C9-S10-C11 -154°; C9-S10-C11-C12 -151°; S10-C11-C12-N13 -92°; O3 on C4 axial; S10 on C9 axial", "energy_above_the_lowest_kcal_per_mol": 2.69}

C#CC(=O)CC(=O)Cc1ccccc1:

{"conformer": "1", "shape": "C2-C3-C5-C6 -174°; C3-C5-C6-O7 -123°; C5-C6-C8-C9 40°; C6-C8-C9-C10 73°", "energy_above_the_lowest_kcal_per_mol": 0.00}
{"conformer": "2", "shape": "C2-C3-C5-C6 177°; C3-C5-C6-O7 120°; C5-C6-C8-C9 -40°; C6-C8-C9-C10 -75°", "energy_above_the_lowest_kcal_per_mol": 0.00}
{"conformer": "3", "shape": "C2-C3-C5-C6 -79°; C3-C5-C6-O7 138°; C5-C6-C8-C9 87°; C6-C8-C9-C10 58°", "energy_above_the_lowest_kcal_per_mol": 0.44}
{"conformer": "4", "shape": "C2-C3-C5-C6 96°; C3-C5-C6-O7 -111°; C5-C6-C8-C9 66°; C6-C8-C9-C10 76°", "energy_above_the_lowest_kcal_per_mol": 0.47}

C=C[C@@H](N)OC/C=C/C(F)(F)F:

{"conformer": "1", "shape": "C1-C2-C3-N4 128°; C2-C3-N4-H17 58°; C2-C3-O5-C6 73°; C3-O5-C6-C7 178°; O5-C6-C7-C8 1°", "energy_above_the_lowest_kcal_per_mol": 0.00}
{"conformer": "2", "shape": "C1-C2-C3-N4 -112°; C2-C3-N4-H17 61°; C2-C3-O5-C6 80°; C3-O5-C6-C7 90°; O5-C6-C7-C8 6°", "energy_above_the_lowest_kcal_per_mol": 0.53}
{"conformer": "3", "shape": "C1-C2-C3-N4 -112°; C2-C3-N4-H17 61°; C2-C3-O5-C6 81°; C3-O5-C6-C7 78°; O5-C6-C7-C8 -125°", "energy_above_the_lowest_kcal_per_mol": 1.06}
{"conformer": "4", "shape": "C1-C2-C3-N4 20°; C2-C3-N4-H17 179°; C2-C3-O5-C6 82°; C3-O5-C6-C7 -179°; O5-C6-C7-C8 1°", "energy_above_the_lowest_kcal_per_mol": 1.08}
{"conformer": "5", "shape": "C1-C2-C3-N4 129°; C2-C3-N4-H17 176°; C2-C3-O5-C6 73°; C3-O5-C6-C7 175°; O5-C6-C7-C8 131°", "energy_above_the_lowest_kcal_per_mol": 1.26}